## Calculated reaction enthalpies from bond strengths (isolated molecules, 298.15 K, bond dissociation enthalpies in kJ/mol, ±1.9 kJ/mol)

CC(=O)C(C)(C)C + Cl (hydrogen chloride) → CCl (chloromethane) + CC(C)(C)C=O
Broken: C-C in CC(=O)C(C)(C)C 345.9, Cl-H in Cl (hydrogen chloride) 431.1
Formed: C-Cl in CCl (chloromethane) 349.7, C-H in CC(C)(C)C=O 372.9
ΔH = 777.0 - 722.6 = 54.4 kJ/mol